Effects of one substituent (computed, gas phase, 298.15 K, from a machine-learned potential, ±3 kJ/mol)

Addition of methanol to the carbonyl group with CO:

substituent: molecule, product, reaction enthalpy (kJ/mol)
phenoxy: O=C(CBr)CC(O)Oc1ccccc1, COC(O)(CBr)CC(O)Oc1ccccc1, -43.7
vinyl: C=CC(O)CC(=O)CBr, C=CC(O)CC(O)(CBr)OC, -42.3
mercapto: O=C(CBr)CC(O)S, COC(O)(CBr)CC(O)S, -35.4
carboxy: O=C(CBr)CC(O)C(=O)O, COC(O)(CBr)CC(O)C(=O)O, -57.2
acetamido: CC(=O)NC(O)CC(=O)CBr, COC(O)(CBr)CC(O)NC(C)=O, -37.9
ethynyl: C#CC(O)CC(=O)CBr, C#CC(O)CC(O)(CBr)OC, -53.2
4-cyanophenyl: N#Cc1ccc(C(O)CC(=O)CBr)cc1, COC(O)(CBr)CC(O)c1ccc(C#N)cc1, -43.1
cyano: N#CC(O)CC(=O)CBr, COC(O)(CBr)CC(O)C#N, -53.0

Bond dissociation enthalpy:

substituent: molecule, product, bond dissociation enthalpy (kJ/mol)
4-aminophenyl: COC(=O)C(O)C(=O)Cc1ccc(N)cc1, COC(=O)[CH]C(=O)Cc1ccc(N)cc1 + [OH], 371.8
acetoxy: COC(=O)C(O)C(=O)COC(C)=O, COC(=O)[CH]C(=O)COC(C)=O + [OH], 368.6
4-chlorophenyl: COC(=O)C(O)C(=O)Cc1ccc(Cl)cc1, COC(=O)[CH]C(=O)Cc1ccc(Cl)cc1 + [OH], 369.2
chloromethyl: COC(=O)C(O)C(=O)CCCl, COC(=O)[CH]C(=O)CCCl + [OH], 366.3
acetamido: COC(=O)C(O)C(=O)CNC(C)=O, COC(=O)[CH]C(=O)CNC(C)=O + [OH], 362.3
H: COC(=O)C(O)C(C)=O, COC(=O)[CH]C(C)=O + [OH], 364.6

Deprotonation enthalpy:

substituent: molecule, product, deprotonation enthalpy (kJ/mol)
methylsulfonyl: CS(=O)(=O)CSCC=O, CS(=O)(=O)[CH-]SCC=O, 1457.6
acetyl: CC(=O)CSCC=O, CC(=O)[CH-]SCC=O, 1460.5
carboxy: O=CCSCC(=O)O, O=CCS[CH-]C(=O)O, 1455.0
methoxycarbonyl: COC(=O)CSCC=O, COC(=O)[CH-]SCC=O, 1472.7
nitro: O=CCSC[N+](=O)[O-], O=CCS[CH-][N+](=O)[O-], 1416.3
cyano: N#CCSCC=O, N#C[CH-]SCC=O, 1458.4
carbamoyl: NC(=O)CSCC=O, NC(=O)[CH-]SCC=O, 1483.0